# Calculated bond dissociation enthalpies of N#CCCC(Br)C(F)F (isolated molecules, 298.15 K, machine-learned potential, ±2 kJ/mol)

| bond | radicals formed | bond dissociation enthalpy (kJ/mol) |
| --- | --- | --- |
| C-Br | N#CCC[CH]C(F)F + bromine atom, [Br] | 296 |
| C-C | [CH2]C#N + [CH2]C(Br)C(F)F | 343 |
| C-C | [CH2]CC#N + FC(F)[CH]Br | 383 |
| C-C | N#CCC[CH]Br + F[CH]F | 386 |
| C-H | N#C[CH]CC(Br)C(F)F + hydrogen atom, [H] | 395 |
| C-H | N#CCC[C](Br)C(F)F + hydrogen atom, [H] | 415 |
| C-H | N#CC[CH]C(Br)C(F)F + hydrogen atom, [H] | 418 |
| C-H | N#CCCC(Br)[C](F)F + hydrogen atom, [H] | 418 |
| C-F | N#CCCC(Br)[CH]F + fluorine atom, [F] | 491 |
| C-C | [C]#N + [CH2]CC(Br)C(F)F | 506 |